# Calculated heats of reaction (gas phase, 298.15 K, ±0.03 eV)

reaction: type; reaction enthalpy (eV)
CC(Cl)n1ccnn1 + Cl (hydrogen chloride) ⇌ CCn1ccnn1 + ClCl (chlorine): reverse of the chlorination of a saturated carbon; 1.232
CCn1cc(Cl)nn1 + Cl (hydrogen chloride) ⇌ CCn1ccnn1 + ClCl (chlorine): reverse of the chlorination of the aromatic ring; 1.139
CCn1cc([N+](=O)[O-])nn1 + O (water) ⇌ CCn1ccnn1 + O[N+](=O)[O-] (nitric acid): reverse of the nitration of the aromatic ring with nitric acid; 1.082
COc1ccc(-n2ccnn2)c([N+](=O)[O-])c1 + O (water) ⇌ COc1ccc(-n2ccnn2)cc1 + O[N+](=O)[O-] (nitric acid): reverse of the nitration of the aromatic ring with nitric acid; 1.020
COc1ccc(-n2nncc2Cl)cc1 + Cl (hydrogen chloride) ⇌ COc1ccc(-n2ccnn2)cc1 + ClCl (chlorine): reverse of the chlorination of the aromatic ring; 1.054
COc1ccc(-n2ccnn2)c(Cl)c1 + Cl (hydrogen chloride) ⇌ COc1ccc(-n2ccnn2)cc1 + ClCl (chlorine): reverse of the chlorination of the aromatic ring; 1.175
COc1ccc(-n2ccnn2)cc1[N+](=O)[O-] + O (water) ⇌ COc1ccc(-n2ccnn2)cc1 + O[N+](=O)[O-] (nitric acid): reverse of the nitration of the aromatic ring with nitric acid; 1.024
O=S(=O)(CCl)n1ccnn1 + Cl (hydrogen chloride) ⇌ CS(=O)(=O)n1ccnn1 + ClCl (chlorine): reverse of the chlorination of a saturated carbon; 1.016
CS(=O)(=O)n1nncc1Cl + Cl (hydrogen chloride) ⇌ CS(=O)(=O)n1ccnn1 + ClCl (chlorine): reverse of the chlorination of the aromatic ring; 0.970
CS(=O)(=O)n1nncc1[N+](=O)[O-] + O (water) ⇌ CS(=O)(=O)n1ccnn1 + O[N+](=O)[O-] (nitric acid): reverse of the nitration of the aromatic ring with nitric acid; 0.732
CS(=O)(=O)n1cc(Cl)nn1 + Cl (hydrogen chloride) ⇌ CS(=O)(=O)n1ccnn1 + ClCl (chlorine): reverse of the chlorination of the aromatic ring; 1.083